Conformers (computed, gas phase, atoms numbered as in the SMILES, hydrogens last, from a machine-learned potential, ±0.004 eV)

N#C[C@H](Cl)C[SiH3]:

conformer,shape,ΔE (eV)
1,C2-C3-C5-Si6 -63°,0.000
2,C2-C3-C5-Si6 180°,0.005
3,C2-C3-C5-Si6 67°,0.022

N#C[C@H](F)CCl:

conformer,shape,ΔE (eV)
1,C2-C3-C5-Cl6 -66°,0.000
2,C2-C3-C5-Cl6 -174°,0.000
3,C2-C3-C5-Cl6 58°,0.033

N#C[C@H](F)Cc1ccc([N+](=O)[O-])cc1:

conformer,shape,ΔE (eV)
1,C2-C3-C5-C6 59°; C3-C5-C6-C7 -93°; C8-C9-N10-O11 -1°,0.000
2,C2-C3-C5-C6 -176°; C3-C5-C6-C7 -83°; C8-C9-N10-O11 2°,0.009

N#C[C@H](N)CCN:

conformer,shape,ΔE (eV)
1,C2-C3-N4-H9 54°; C2-C3-C5-C6 52°; C3-C5-C6-N7 62°; C5-C6-N7-H15 69°; hydrogen bond N4-H···N7 2.20 Å,0.000
2,C2-C3-N4-H9 65°; C2-C3-C5-C6 -166°; C3-C5-C6-N7 65°; C5-C6-N7-H15 -167°,0.029
3,C2-C3-N4-H9 57°; C2-C3-C5-C6 179°; C3-C5-C6-N7 50°; C5-C6-N7-H15 -84°,0.050
4,C2-C3-N4-H9 -179°; C2-C3-C5-C6 -166°; C3-C5-C6-N7 -64°; C5-C6-N7-H15 -65°; hydrogen bond N4-H···N7 2.19 Å,0.072
5,C2-C3-N4-H9 56°; C2-C3-C5-C6 -58°; C3-C5-C6-N7 -179°; C5-C6-N7-H15 -173°,0.086

N#C[C@H](O)C[C@@H]1CO1:

conformer,shape,ΔE (eV)
1,C2-C3-O4-H10 -83°; C2-C3-C5-C6 57°; C3-C5-C6-C7 129°; hydrogen bond O4-H···O8 2.00 Å,0.000
2,C2-C3-O4-H10 63°; C2-C3-C5-C6 -174°; C3-C5-C6-C7 139°,0.057
3,C2-C3-O4-H10 -173°; C2-C3-C5-C6 -174°; C3-C5-C6-C7 37°; hydrogen bond O4-H···O8 1.95 Å,0.062
4,C2-C3-O4-H10 58°; C2-C3-C5-C6 61°; C3-C5-C6-C7 -93°,0.093
5,C2-C3-O4-H10 58°; C2-C3-C5-C6 -174°; C3-C5-C6-C7 -94°,0.121

N#C[C@H](O)C[N+](=O)[O-]:

conformer,shape,ΔE (eV)
1,C2-C3-O4-H10 -66°; C2-C3-C5-N6 60°; C3-C5-N6-O7 -158°; hydrogen bond O4-H···O8 2.07 Å,0.000
2,C2-C3-O4-H10 170°; C2-C3-C5-N6 -174°; C3-C5-N6-O7 177°; hydrogen bond O4-H···O8 2.17 Å,0.008
3,C2-C3-O4-H10 59°; C2-C3-C5-N6 -65°; C3-C5-N6-O7 -21°,0.099
4,C2-C3-O4-H10 46°; C2-C3-C5-N6 69°; C3-C5-N6-O7 -49°,0.151